# Heats of reaction, computed (gas phase, 298.15 K, machine-learned potential, ±0.03 eV)

reaction,type,reaction enthalpy (eV)
CSc1cccc(C(=O)NCCO)c1 + ClCl (chlorine) -> CSc1cccc(C(=O)NCCO)c1Cl + Cl (hydrogen chloride),chlorination of the aromatic ring,-1.038
CSc1cccc(C(=O)NCCO)c1 -> CSc1cccc(C(=O)NCC=O)c1 + [H][H] (hydrogen),loss of hydrogen from the alcohol,0.786
CSc1cccc(C(=O)NCCO)c1 + O[N+](=O)[O-] (nitric acid) -> CSc1ccc([N+](=O)[O-])c(C(=O)NCCO)c1 + O (water),nitration of the aromatic ring with nitric acid,-1.139
CSc1cccc(C(=O)NCCO)c1 -> C=CNC(=O)c1cccc(SC)c1 + O (water),loss of water,0.310
COC(=O)c1ccc(CO)nn1 + ClCl (chlorine) -> COC(=O)c1nnc(CO)cc1Cl + Cl (hydrogen chloride),chlorination of the aromatic ring,-1.029
COC(=O)c1ccc(CO)nn1 + O[N+](=O)[O-] (nitric acid) -> COC(=O)c1nnc(CO)cc1[N+](=O)[O-] + O (water),nitration of the aromatic ring with nitric acid,-0.846
COC(=O)c1ccc(CO)nn1 + C (methane) -> CO (methanol) + COC(=O)c1ccc(C)nn1,exchange of groups with methane,0.243
COC(=O)c1ccc(CO)nn1 + O (water) -> CO (methanol) + O=C(O)c1ccc(CO)nn1,hydrolysis of the C(=O)-O bond,0.097
COc1ccc(COP(=O)(O)OC)cc1 + ClCl (chlorine) -> COc1ccc(COP(=O)(O)OC)c(Cl)c1 + Cl (hydrogen chloride),chlorination of the aromatic ring,-1.273
COc1ccc(COP(=O)(O)OC)cc1 + O (water) -> COP(=O)(O)O (methyl phosphate) + COc1ccc(CO)cc1,hydrolysis of the phosphate,0.165
COc1ccc(COP(=O)(O)OC)cc1 + ClCl (chlorine) -> COc1ccc(COP(=O)(O)OCCl)cc1 + Cl (hydrogen chloride),chlorination of a saturated carbon,-1.218
COc1ccc(COP(=O)(O)OC)cc1 + C (methane) -> COP(=O)(O)OC + COc1ccc(C)cc1,exchange of groups with methane,0.244
O=Cc1ncccc1-c1ccccc1 + NO (hydroxylamine) -> ON=Cc1ncccc1-c1ccccc1 + O (water),oxime formation,-0.649
O=Cc1ncccc1-c1ccccc1 + ClCl (chlorine) -> O=Cc1nc(Cl)ccc1-c1ccccc1 + Cl (hydrogen chloride),chlorination of the aromatic ring,-1.292
O=Cc1ncccc1-c1ccccc1 + C#N (hydrogen cyanide) -> N#CC(O)c1ncccc1-c1ccccc1,addition of hydrogen cyanide to the carbonyl group,-0.702
O=Cc1ncccc1-c1ccccc1 + O[N+](=O)[O-] (nitric acid) -> O=Cc1ncccc1-c1ccc([N+](=O)[O-])cc1 + O (water),nitration of the aromatic ring with nitric acid,-1.308
COC(=O)COC(=O)NCC(C)C + O (water) -> CC(C)CNC(=O)O + COC(=O)CO,hydrolysis of the C(=O)-O bond,0.024
COC(=O)COC(=O)NCC(C)C + ClCl (chlorine) -> COC(=O)COC(=O)NCC(C)CCl + Cl (hydrogen chloride),chlorination of a saturated carbon,-1.296
COC(=O)COC(=O)NCC(C)C + C (methane) -> CCC (propane) + CCNC(=O)OCC(=O)OC,exchange of groups with methane,0.183
COC(=O)COC(=O)NCC(C)C + O (water) -> CC(C)CN + COC(=O)COC(=O)O,hydrolysis of the C(=O)-N bond,0.435
CC(C)(C)C(=O)CC(=O)Br + NO (hydroxylamine) -> CC(C)(C)C(CC(=O)Br)=NO + O (water),oxime formation,-0.529
CC(C)(C)C(=O)CC(=O)Br + CN (methylamine) -> CN=C(CC(=O)Br)C(C)(C)C + O (water),imine formation with methylamine,-0.049
CC(C)(C)C(=O)CC(=O)Br + C (methane) -> CC(C)(C)C (neopentane) + O=CCC(=O)Br,exchange of groups with methane,0.397
CC(C)(C)C(=O)CC(=O)Br + C (methane) -> CC (ethane) + CC(C)C(=O)CC(=O)Br,exchange of groups with methane,0.190